**Computed geometry (gas phase, Å, at the energy minimum)**

23
C9H11F2N
C -0.430 -0.579 0.372
C -0.608 2.758 -1.347
H 0.942 -1.172 3.410
C 0.564 -1.368 2.417
N -0.045 1.612 -0.638
H 1.633 0.353 -0.695
H 0.099 -3.917 0.234
F -1.516 0.110 -1.606
C -0.420 -1.871 -0.138
F -2.050 1.104 0.242
C 1.186 1.157 -1.272
H 0.117 3.568 -1.307
H -1.520 3.084 -0.859
H 1.882 1.993 -1.297
H -0.823 2.531 -2.396
C 0.062 -0.326 1.651
C 0.580 -2.664 1.907
H -0.805 -2.059 -1.129
H 0.047 0.684 2.033
C -0.980 0.578 -0.420
C 0.089 -2.913 0.632
H 1.022 0.812 -2.299
H 0.973 -3.475 2.504
SMILES: CN(C)C(F)(F)c1ccccc1

30
C13H10FN3OS2
C -1.392 -0.657 4.425
H 1.265 0.242 -4.707
C -0.477 -0.575 -0.506
C 2.287 1.695 0.079
C -0.502 -0.800 -1.884
C -0.625 -0.202 3.303
F -0.816 -1.714 5.069
C 0.484 -0.294 -4.171
C 1.412 0.698 -2.169
H 2.127 1.178 -2.825
H -2.116 0.043 6.352
H 3.130 2.307 -0.190
N 0.716 0.652 1.317
H -2.071 1.343 5.047
C 1.447 0.925 -0.799
C -2.109 0.294 5.301
C 1.834 1.516 1.349
C 0.021 0.218 2.375
H -1.542 -1.668 -3.409
N -1.412 -1.681 -2.410
S 2.356 2.285 2.822
C 0.488 0.277 -0.002
C 0.451 -0.148 -2.723
H 2.751 1.172 3.457
H -0.713 -1.491 -6.606
H -2.211 -1.901 -1.845
O -0.056 -0.914 -6.211
S -3.186 -0.739 4.259
N -0.350 -0.998 -4.843
H -1.189 -1.064 0.146
SMILES: Nc1cc2c(cc1/C=N/O)cc(S)n2C#C[C@@]1(F)CS1

30
C13H10FN3OS2
H -4.576 -4.007 -0.322
C -1.309 -3.047 -0.217
H 3.673 -0.563 -1.459
H -1.375 0.215 0.545
C -0.209 2.030 0.511
H 0.698 4.940 3.062
C 1.905 -1.748 -1.077
C 2.655 -0.613 -1.114
S 2.283 -3.333 -1.689
O 0.665 4.231 2.415
N -1.256 2.829 0.950
H 1.823 4.518 -0.555
C -2.417 -3.945 -0.068
C -0.426 0.669 0.296
C -0.384 -2.291 -0.385
H -0.972 3.553 1.594
C 1.848 0.462 -0.605
C 1.351 4.042 0.297
S -2.657 -5.212 -1.326
C 0.600 -0.078 -0.255
N 0.629 -1.434 -0.561
C -3.661 -3.773 -0.848
H -2.038 2.302 1.302
C 1.047 2.604 0.173
H -3.702 -2.966 -1.565
F -2.597 -4.356 1.222
H 2.145 -3.993 -0.530
H 2.988 2.288 -0.671
N 1.218 4.852 1.278
C 2.049 1.823 -0.398
SMILES: Nc1cc2c(cc1/C=N\O)cc(S)n2C#C[C@@]1(F)CS1